## Calculated reaction energies (isolated molecules, 298.15 K, ±0.6 to 1.3 kcal/mol)

reaction: type | heat of reaction (kcal/mol) | Gibbs energy of reaction (kcal/mol) | log10 K
CN(C)c1cnc(CO)cn1 + ClCl (chlorine) = CN(C)c1ncc(CO)nc1Cl + Cl (hydrogen chloride): chlorination of the aromatic ring | -26.9 | -25.8 | 18.9
CN(C)c1cnc(CO)cn1 + ClCl (chlorine) = CN(C)c1cnc(C(O)Cl)cn1 + Cl (hydrogen chloride): chlorination of a saturated carbon | -34.1 | -33.3 | 24.4
CN(C)c1cnc(CO)cn1 + O[N+](=O)[O-] (nitric acid) = CN(C)c1cnc(CO)c([N+](=O)[O-])n1 + O (water): nitration of the aromatic ring with nitric acid | -27.1 | -25.5 | 18.7
CN(C)c1cnc(CO)cn1 + ClCl (chlorine) = CN(C)c1cnc(CO)c(Cl)n1 + Cl (hydrogen chloride): chlorination of the aromatic ring | -31.6 | -31.0 | 22.7
CS(=O)(=O)CCc1ccncc1 + O[N+](=O)[O-] (nitric acid) = CS(=O)(=O)CCc1ccnc([N+](=O)[O-])c1 + O (water): nitration of the aromatic ring with nitric acid | -28.3 | -26.7 | 19.6
CS(=O)(=O)CCc1ccncc1 + ClCl (chlorine) = CS(=O)(=O)CCc1ccnc(Cl)c1 + Cl (hydrogen chloride): chlorination of the aromatic ring | -30.7 | -29.9 | 21.9
CS(=O)(=O)CCc1ccncc1 + ClCl (chlorine) = CS(=O)(=O)C(Cl)Cc1ccncc1 + Cl (hydrogen chloride): chlorination of a saturated carbon | -25.8 | -25.6 | 18.7
CS(=O)(=O)CCc1ccncc1 + ClCl (chlorine) = CS(=O)(=O)CC(Cl)c1ccncc1 + Cl (hydrogen chloride): chlorination of a saturated carbon | -27.4 | -26.8 | 19.6
C#Cc1ncncc1NC(=O)c1c([N+](=O)[O-])nnc2cnoc12 + ClCl (chlorine) = C#Cc1ncncc1NC(=O)c1c([N+](=O)[O-])nnc2c(Cl)noc12 + Cl (hydrogen chloride): chlorination of the aromatic ring | -23.8 | -23.2 | 17.0
C#Cc1ncncc1NC(=O)c1c([N+](=O)[O-])nnc2cnoc12 + 3 [H][H] (hydrogen) = C#Cc1ncncc1NC(=O)c1c(N)nnc2cnoc12 + 2 O (water): reduction of the nitro group with hydrogen | -133.7 | -130.2 | 95.5
C#Cc1ncncc1NC(=O)c1c([N+](=O)[O-])nnc2cnoc12 + O[N+](=O)[O-] (nitric acid) = C#Cc1ncncc1NC(=O)c1c([N+](=O)[O-])nnc2c([N+](=O)[O-])noc12 + O (water): nitration of the aromatic ring with nitric acid | -12.5 | -11.2 | 8.2
C#Cc1ncncc1NC(=O)c1c([N+](=O)[O-])nnc2cnoc12 + C (methane) = C#C (acetylene) + Cc1ncncc1NC(=O)c1c([N+](=O)[O-])nnc2cnoc12: exchange of groups with methane | 5.2 | 4.9 | -3.6
Cc1cc(Cc2ccccc2)nc(N(C)C)c1 + ClCl (chlorine) = Cc1cc(C(Cl)c2ccccc2)nc(N(C)C)c1 + Cl (hydrogen chloride): chlorination of a saturated carbon | -27.9 | -27.4 | 20.1
Cc1cc(Cc2ccccc2)nc(N(C)C)c1 + ClCl (chlorine) = Cc1cc(N(C)C)nc(Cc2ccccc2)c1Cl + Cl (hydrogen chloride): chlorination of the aromatic ring | -29.7 | -28.4 | 20.8
Cc1cc(Cc2ccccc2)nc(N(C)C)c1 + ClCl (chlorine) = Cc1cc(Cc2ccccc2)nc(N(C)CCl)c1 + Cl (hydrogen chloride): chlorination of a saturated carbon | -34.0 | -32.6 | 23.9
Cc1cc(Cc2ccccc2)nc(N(C)C)c1 + O[N+](=O)[O-] (nitric acid) = Cc1cc(Cc2cccc([N+](=O)[O-])c2)nc(N(C)C)c1 + O (water): nitration of the aromatic ring with nitric acid | -31.7 | -30.0 | 22.0
COC(=O)C(C)CCC=O + CO (methanol) = COC(=O)C(C)CCC(O)OC: addition of methanol to the carbonyl group | -11.8 | 0.6 | -0.4
COC(=O)C(C)CCC=O + ClCl (chlorine) = CC(CCC=O)C(=O)OCCl + Cl (hydrogen chloride): chlorination of a saturated carbon | -27.2 | -26.5 | 19.4
COC(=O)C(C)CCC=O + NO (hydroxylamine) = COC(=O)C(C)CCC=NO + O (water): oxime formation | -13.2 | -11.6 | 8.5
COC(=O)C(C)CCC=O + C (methane) = CC (ethane) + COC(=O)CCCC=O: exchange of groups with methane | 3.1 | 1.8 | -1.3
C#CN1CCC(C=O)CC1 + CN (methylamine) = C#CN1CCC(C=NC)CC1 + O (water): imine formation with methylamine | -5.4 | -3.9 | 2.9
C#CN1CCC(C=O)CC1 + CO (methanol) = C#CN1CCC(C(O)OC)CC1: addition of methanol to the carbonyl group | -12.6 | 0.2 | -0.2
C#CN1CCC(C=O)CC1 + ClCl (chlorine) = C#CN1CCC(C=O)CC1Cl + Cl (hydrogen chloride): chlorination of a saturated carbon | -33.6 | -32.9 | 24.1
C#CN1CCC(C=O)CC1 + ClCl (chlorine) = C#CN1CCC(Cl)(C=O)CC1 + Cl (hydrogen chloride): chlorination of a saturated carbon | -30.9 | -30.1 | 22.0